Bond dissociation enthalpies, calculated (isolated molecules, 298.15 K, some bonds left out, ±2 kJ/mol)

COC(=O)CC=CO

bond: radicals formed | bond dissociation enthalpy (kJ/mol)
C-O: [CH]=CCC(=O)OC + [OH] (hydroxyl radical) | 465
C-H: COC(=O)C[C]=CO + [H] (hydrogen atom) | 461
C-H: COC(=O)CC=[C]O + [H] (hydrogen atom) | 452
C-O: C[O] (methoxy radical) + O=[C]CC=CO | 422
C-H: [CH2]OC(=O)CC=CO + [H] (hydrogen atom) | 418
C-C: [CH2]C(=O)OC + [CH]=CO | 416
O-H: COC(=O)CC=C[O] + [H] (hydrogen atom) | 350
C-C: CO[C]=O + [CH2]C=CO | 329
C-H: COC(=O)[CH]C=CO + [H] (hydrogen atom) | 310

COC(=O)CC=CS

C-H: COC(=O)C[C]=CS + [H] (hydrogen atom) | 456
C-H: COC(=O)CC=[C]S + [H] (hydrogen atom) | 442
C-O: C[O] (methoxy radical) + O=[C]CC=CS | 421
C-H: [CH2]OC(=O)CC=CS + [H] (hydrogen atom) | 417
C-C: [CH2]C(=O)OC + [CH]=CS | 408
C-O: [CH3] (methyl radical) + [O]C(=O)CC=CS | 370
C-S: [CH]=CCC(=O)OC + [SH] (sulfanyl radical) | 366
S-H: COC(=O)CC=C[S] + [H] (hydrogen atom) | 335
C-H: COC(=O)[CH]C=CS + [H] (hydrogen atom) | 331
C-C: CO[C]=O + [CH2]C=CS | 320

COC(=O)CC=CSC

C-H: COC(=O)C[C]=CSC + [H] (hydrogen atom) | 461
C-H: COC(=O)CC=[C]SC + [H] (hydrogen atom) | 435
C-O: C[O] (methoxy radical) + CSC=CC[C]=O | 420
C-H: [CH2]OC(=O)CC=CSC + [H] (hydrogen atom) | 416
C-C: [CH2]C(=O)OC + [CH]=CSC | 409
C-H: [CH2]SC=CCC(=O)OC + [H] (hydrogen atom) | 394
C-O: [CH3] (methyl radical) + CSC=CCC([O])=O | 368
C-S: [CH]=CCC(=O)OC + C[S] | 360
C-H: COC(=O)[CH]C=CSC + [H] (hydrogen atom) | 327
C-C: CO[C]=O + [CH2]C=CSC | 318
C-S: COC(=O)CC=C[S] + [CH3] (methyl radical) | 280

COC=CCC(=O)OC

C-H: COC=[C]CC(=O)OC + [H] (hydrogen atom) | 465
C-H: CO[C]=CCC(=O)OC + [H] (hydrogen atom) | 459
C-O: C[O] (methoxy radical) + [CH]=CCC(=O)OC | 422
C-O: COC=CC[C]=O + C[O] (methoxy radical) | 418
C-H: [CH2]OC(=O)CC=COC + [H] (hydrogen atom) | 416
C-H: [CH2]OC=CCC(=O)OC + [H] (hydrogen atom) | 410
C-C: [CH]=COC + [CH2]C(=O)OC | 408
C-O: COC=CCC([O])=O + [CH3] (methyl radical) | 365
C-H: COC=C[CH]C(=O)OC + [H] (hydrogen atom) | 333
C-C: [CH2]C=COC + CO[C]=O | 327
C-O: [CH3] (methyl radical) + COC(=O)CC=C[O] | 253